Computed conformers of CNCO[C@@]1(O[C@@H]2Cc3nncc(F)c3[C@@H]2C(C)C)CS[C@H](C)N1 (gas phase, atoms numbered as in the SMILES, hydrogens last, ±0.4 kJ/mol)

conformer  shape                                                                                                                       ΔE (kJ/mol)
1          C1-N2-C3-O4 62°; N2-C3-O4-C5 175°; C3-O4-C5-O6 58°; O4-C5-O6-C7 79°; C5-O6-C7-C8 -70°                                       0.00
2          C1-N2-C3-O4 -176°; N2-C3-O4-C5 71°; C3-O4-C5-O6 50°; O4-C5-O6-C7 -172°; C5-O6-C7-C8 -144°; hydrogen bond N24-H···N2 2.18 Å  3.52
3          C1-N2-C3-O4 -180°; N2-C3-O4-C5 118°; C3-O4-C5-O6 -55°; O4-C5-O6-C7 -59°; C5-O6-C7-C8 -102°                                  7.15
4          C1-N2-C3-O4 56°; N2-C3-O4-C5 88°; C3-O4-C5-O6 57°; O4-C5-O6-C7 82°; C5-O6-C7-C8 -63°                                        9.58
5          C1-N2-C3-O4 -71°; N2-C3-O4-C5 -80°; C3-O4-C5-O6 -50°; O4-C5-O6-C7 -165°; C5-O6-C7-C8 -141°                                  13.67